## Computed geometry and vibrations (gas phase, Å, at the energy minimum)

### CC(C)CC(=O)COc1ccccc1, C12H16O2

Harmonic vibrations (cm^-1): 19, 33, 44, 84, 99, 145, 198, 229, 260, 264, 273, 336, 362, 390, 419, 427, 461, 517, 543, 567, 612, 635, 705, 766, 788, 818, 835, 837, 873, 904, 934, 973, 980, 980, 999, 1005, 1014, 1045, 1100, 1109, 1130, 1143, 1172, 1193, 1199, 1208, 1251, 1266, 1295, 1331, 1334, 1362, 1371, 1378, 1406, 1412, 1423, 1447, 1483, 1493, 1494, 1500, 1512, 1519, 1534, 1638, 1653, 1771, 3013, 3025, 3028, 3050, 3053, 3075, 3097, 3104, 3110, 3111, 3124, 3186, 3193, 3205, 3211, 3216
Zero-point energy: 160.5 kcal/mol
Entropy at 298.15 K (vibrations below 60 cm^-1 counted as 60): 491.2 J/(mol K)
Rotational constants (GHz): 1.005, 0.439, 0.389

30
C12H16O2
H -2.7452 0.4976 2.3165
H 2.3633 -1.9645 -1.9500
H -2.0041 1.2528 0.9066
H 0.4473 -0.4196 4.0376
H 2.7130 2.0341 -0.1640
C -0.1697 0.2795 -2.0194
C 1.7714 1.6552 -0.5616
C 1.3897 -1.5592 -2.1847
C 0.4608 -2.2826 -2.9133
C -1.8939 0.4539 1.6376
O 2.0543 0.3515 -1.0204
C 0.6073 0.5245 1.4651
H 1.5475 0.4620 2.0262
C -0.5856 0.5818 2.4092
H -1.3129 -0.4916 4.1445
C 0.7426 1.7249 0.5638
C -1.0955 -0.4644 -2.7518
H -0.4377 1.2695 -1.6819
H 0.7130 -3.2754 -3.2578
H -0.4596 -1.5015 2.9789
H -1.5144 -2.3056 -3.7685
H -1.9317 -0.5026 1.1114
H 1.4495 2.3138 -1.3694
C -0.4692 -0.5191 3.4554
H -2.0627 -0.0312 -2.9640
H 0.5753 -0.3809 0.8545
H -0.5731 1.5522 2.9097
C -0.7904 -1.7390 -3.2019
C 1.0754 -0.2751 -1.7391
O 0.1353 2.7590 0.7310

### CCC(=O)CC=[N+]=[N-], C5H8N2O

Harmonic vibrations (cm^-1): 40, 50, 66, 191, 209, 234, 257, 384, 436, 523, 530, 597, 604, 763, 814, 912, 985, 1012, 1094, 1109, 1158, 1199, 1253, 1282, 1312, 1391, 1422, 1426, 1461, 1467, 1502, 1509, 1775, 2122, 3026, 3056, 3056, 3064, 3126, 3134, 3140, 3248
Zero-point energy: 80.0 kcal/mol
Entropy at 298.15 K (vibrations below 60 cm^-1 counted as 60): 397.0 J/(mol K)
Rotational constants (GHz): 3.449, 1.234, 0.983

16
C5H8N2O
N 1.6580 -2.9787 -0.3926
C 2.0606 -0.6132 0.0318
H -3.0554 -0.1806 0.7554
O 0.1327 1.9900 0.4773
H 2.0175 1.2487 -1.0079
C -1.0908 0.0193 -0.1088
C 0.1197 0.9237 -0.0948
H -1.8532 0.5182 1.8451
H -2.5217 1.4927 0.5499
C 1.3567 0.4058 -0.8167
C -2.1993 0.4884 0.8140
H -0.7643 -0.9941 0.1388
H -1.4343 -0.0302 -1.1469
H 2.6488 -0.3683 0.8989
N 1.8507 -1.8755 -0.1749
H 1.0742 -0.0461 -1.7686